## Conformers, computed (gas phase, atoms numbered as in the SMILES, hydrogens last, from a machine-learned potential, ±0.4 kJ/mol)

### C=C/C=C(\C(=O)COC)[C@@H]1CO1

conformer: shape, ΔE (kJ/mol)
1: C1-C2-C3-C4 -179°; C3-C4-C5-O6 -32°; C4-C5-C7-O8 -45°; C5-C7-O8-C9 -69°; C3-C4-C10-C11 77°, 0.00
2: C1-C2-C3-C4 -180°; C3-C4-C5-O6 24°; C4-C5-C7-O8 37°; C5-C7-O8-C9 69°; C3-C4-C10-C11 59°, 0.96
3: C1-C2-C3-C4 179°; C3-C4-C5-O6 29°; C4-C5-C7-O8 46°; C5-C7-O8-C9 69°; C3-C4-C10-C11 -58°, 2.08
4: C1-C2-C3-C4 -179°; C3-C4-C5-O6 24°; C4-C5-C7-O8 42°; C5-C7-O8-C9 -176°; C3-C4-C10-C11 60°, 3.85
5: C1-C2-C3-C4 -179°; C3-C4-C5-O6 -30°; C4-C5-C7-O8 -50°; C5-C7-O8-C9 180°; C3-C4-C10-C11 78°, 4.08

### CO[C@@](O)(CCN)c1ccc(N)cc1

1: C1-O2-C3-O4 59°; O2-C3-O4-H18 76°; O2-C3-C5-C6 -46°; C3-C5-C6-N7 -44°; C5-C6-N7-H23 95°; hydrogen bond O4-H···N7 1.92 Å, 0.00
2: C1-O2-C3-O4 56°; O2-C3-O4-H18 61°; O2-C3-C5-C6 -88°; C3-C5-C6-N7 38°; C5-C6-N7-H23 50°; hydrogen bond O4-H···N7 1.94 Å, 5.42
3: C1-O2-C3-O4 -57°; O2-C3-O4-H18 149°; O2-C3-C5-C6 178°; C3-C5-C6-N7 67°; C5-C6-N7-H23 -164°; hydrogen bond O4-H···N7 1.88 Å, 11.44
4: C1-O2-C3-O4 -59°; O2-C3-O4-H18 -66°; O2-C3-C5-C6 65°; C3-C5-C6-N7 -69°; C5-C6-N7-H23 66°, 12.69
5: C1-O2-C3-O4 61°; O2-C3-O4-H18 60°; O2-C3-C5-C6 176°; C3-C5-C6-N7 70°; C5-C6-N7-H23 -53°, 14.60

### CC(=O)NCSSCC(C)(C)C

1: C1-C2-N4-C5 166°; C2-N4-C5-S6 -97°; N4-C5-S6-S7 46°; C5-S6-S7-C8 76°; S6-S7-C8-C9 178°, 0.00
2: C1-C2-N4-C5 -170°; C2-N4-C5-S6 82°; N4-C5-S6-S7 59°; C5-S6-S7-C8 -95°; S6-S7-C8-C9 -93°, 8.16
3: C1-C2-N4-C5 -170°; C2-N4-C5-S6 90°; N4-C5-S6-S7 62°; C5-S6-S7-C8 87°; S6-S7-C8-C9 93°, 8.74
4: C1-C2-N4-C5 -170°; C2-N4-C5-S6 92°; N4-C5-S6-S7 61°; C5-S6-S7-C8 87°; S6-S7-C8-C9 -128°, 11.53
5: C1-C2-N4-C5 24°; C2-N4-C5-S6 70°; N4-C5-S6-S7 59°; C5-S6-S7-C8 -92°; S6-S7-C8-C9 -90°, 12.10

### CC#CC/C(=N/C)C(C)=O

1: C3-C4-C5-N6 127°; C4-C5-C8-C9 106°, 0.00
2: C3-C4-C5-N6 -126°; C4-C5-C8-C9 -106°, 0.04
3: C3-C4-C5-N6 -129°; C4-C5-C8-C9 43°, 0.77

### [N-]=[N+]=CCCBr

1: N2-C3-C4-C5 95°; C3-C4-C5-Br6 178°, 0.00
2: N2-C3-C4-C5 -105°; C3-C4-C5-Br6 -63°, 1.34
3: N2-C3-C4-C5 100°; C3-C4-C5-Br6 -66°, 1.35
4: N2-C3-C4-C5 1°; C3-C4-C5-Br6 180°, 7.44

### C=C(CO/C=C\C(=O)OC)C(C)(C)C

1: C1-C2-C3-O4 125°; C2-C3-O4-C5 -76°; C3-O4-C5-C6 169°; C5-C6-C7-O8 178°; C6-C7-O9-C10 -179°, 0.00
2: C1-C2-C3-O4 127°; C2-C3-O4-C5 -177°; C3-O4-C5-C6 -174°; C5-C6-C7-O8 3°; C6-C7-O9-C10 180°, 1.07
3: C1-C2-C3-O4 12°; C2-C3-O4-C5 79°; C3-O4-C5-C6 -167°; C5-C6-C7-O8 -175°; C6-C7-O9-C10 179°, 2.94
4: C1-C2-C3-O4 -128°; C2-C3-O4-C5 178°; C3-O4-C5-C6 172°; C5-C6-C7-O8 -179°; C6-C7-O9-C10 -180°, 3.09
5: C1-C2-C3-O4 5°; C2-C3-O4-C5 178°; C3-O4-C5-C6 177°; C5-C6-C7-O8 0°; C6-C7-O9-C10 180°, 3.86